Computed bonds broken and formed (isolated molecules, 298.15 K, bond dissociation enthalpies in kJ/mol, from a machine-learned potential, ±2 kJ/mol)

CC(=O)OC1CCN(C)C(=O)C1 + C → CC1CCN(C)C(=O)C1 + CC(=O)O: ΔH -16.1 kJ/mol
  broken: C-O in CC(=O)OC1CCN(C)C(=O)C1 377.5, C-H in C 438.0
  formed: C-C in CC1CCN(C)C(=O)C1 374.3, O-H in CC(=O)O 457.3